Reaction enthalpies from bond strengths (computed, isolated molecules, 298.15 K, bond dissociation enthalpies in kJ/mol, from a machine-learned potential, ±2 kJ/mol)

CC(C)C1NCCCS1 + hydrogen fluoride (F) -> CC(C)F + C1CNCSC1
Broken: C-C in CC(C)C1NCCCS1 332.6, F-H in hydrogen fluoride (F) 570.3
Formed: C-F in CC(C)F 482.4, C-H in C1CNCSC1 378.5
ΔH = 902.9 - 860.9 = 42.0 kJ/mol